## Conformers, calculated (gas phase, atoms numbered as in the SMILES, hydrogens last, ±0.1 kcal/mol)

### O[C@H]1CCCCN[C@@H]1C#C[C@H]1CCCCCN(C(F)(F)F)C1

| conformer | shape | energy above the lowest (kcal/mol) |
| --- | --- | --- |
| 1 | H23-O1-C2-C3 -180°; C16-N17-C18-F19 168° | 0.00 |
| 2 | H23-O1-C2-C3 180°; C16-N17-C18-F19 53° | 0.18 |
| 3 | H23-O1-C2-C3 68°; C16-N17-C18-F19 167° | 1.18 |
| 4 | H23-O1-C2-C3 -57°; C16-N17-C18-F19 167° | 2.01 |

### O[C@H]1CCCCN[C@@H]1C#C[C@@H]1CCCCCN(C(F)(F)F)C1

| conformer | shape | energy above the lowest (kcal/mol) |
| --- | --- | --- |
| 1 | H23-O1-C2-C3 -179°; C16-N17-C18-F19 73° | 0.00 |
| 2 | H23-O1-C2-C3 -84°; C16-N17-C18-F19 -176°; hydrogen bond O1-H···N7 2.13 Å | 0.83 |
| 3 | H23-O1-C2-C3 -84°; C16-N17-C18-F19 -54°; hydrogen bond O1-H···N7 2.14 Å | 1.14 |
| 4 | H23-O1-C2-C3 -171°; C16-N17-C18-F19 -52° | 1.90 |
| 5 | H23-O1-C2-C3 57°; C16-N17-C18-F19 -47° | 2.24 |